## Isomers of C11H12FN7O4S (calculated, gas phase, 298.15 K, ±1.4 kJ/mol)

isomer: ΔH relative to the lowest isomer listed (kJ/mol)
- NCn1ccc(N(CC=O)S(=O)(=O)c2ncc(F)nn2)c1/C=N/O: 0.0
- NCn1ccc(N(CC=O)S(=O)(=O)c2ncc(F)nn2)c1/C=N\O: 22.1